Enthalpies of isomers, computed (isolated molecules, 298.15 K)

C6H10BrNO2S (±0.9 kJ/mol):

isomer,ΔH relative to the lowest isomer listed (kJ/mol)
O=[N+]([O-])[C@@H]1CCCCS[C@@H]1Br,0.5
O=[N+]([O-])[C@@H]1CCCCS[C@H]1Br,0.0

C16H18N4O (±4 kJ/mol):

isomer,ΔH relative to the lowest isomer listed (kJ/mol)
CCc1cccnc1C(=O)c1ccccc1/C(=C\N)NN,183.1
OCC[C@@H]1C[C@@H](/N=C/c2cnccn2)Cc2cccnc21,108.2
O=C(N[C@@]1(Cc2ccccn2)CCCN1)c1ccccn1,0.0

C6H6F2N2S2 (±0.9 kJ/mol):

isomer,ΔH relative to the lowest isomer listed (kJ/mol)
FC(F)[C@@H]1C[C@H](S)c2nsnc21,3.1
FC(F)[C@@H]1C[C@@H](S)c2nsnc21,0.0

C11H13NO (±1 kJ/mol):

isomer,ΔH relative to the lowest isomer listed (kJ/mol)
C=CC[N@@]1C[C@H]1Oc1ccccc1,3.5
C=CC[N@@]1C[C@@H]1Oc1ccccc1,0.0